Calculated electron affinities of radicals (gas phase, 298.15 K, ±0.4 kcal/mol):

| radical | anion | electron affinity (kcal/mol) |
| --- | --- | --- |
| N#C[CH]C=C=O | N#C[CH-]C=C=O | 34.2 |
| [NH]C=C=O | [NH-]C=C=O | 22.2 |
| [NH]CC=C=O | [NH-]CC=C=O | 28.6 |
| [O]C(=O)C=C=O | O=C=CC(=O)[O-] | 86.2 |